Geometry of C[C@H]1C[C@H](N(C)C)C(=O)O1, C7H13NO2, computed (gas phase, Å, at the energy minimum)

Rotational constants (GHz): 2.320, 1.033, 0.865

23
C7H13NO2
C -1.3306 -1.6515 -2.3529
C -0.4555 -1.0768 -1.2682
C -0.4736 0.4507 -1.1727
C -0.4603 0.7533 0.3204
N 0.8391 1.1720 0.8322
C 0.7588 1.6329 2.2133
C 1.8691 0.1541 0.6985
C -0.9504 -0.5645 0.9350
O -1.2744 -0.7604 2.0720
O -0.9343 -1.5502 0.0097
H -2.3561 -1.3060 -2.2308
H -1.3212 -2.7387 -2.3197
H -0.9663 -1.3295 -3.3282
H 0.5629 -1.4527 -1.3742
H -1.3962 0.8256 -1.6152
H 0.3649 0.9122 -1.6892
H -1.1713 1.5333 0.5855
H 0.5153 0.8320 2.9195
H 1.7183 2.0679 2.4883
H -0.0054 2.4042 2.2923
H 1.6532 -0.7586 1.2734
H 2.0033 -0.1130 -0.3480
H 2.8105 0.5638 1.0589